Computed binding of pairs of molecules (isolated molecules, best geometry found, against the relaxed molecules far apart, from a machine-learned potential, ±0.1 kcal/mol)

pair: interaction energy (kcal/mol) | closest contact
CC(=O)OCN with hydrogen sulfide, S: -3.7 | O···H 2.16 Å
ethanolamine, NCCO with acetylene, C#C: -4.2 | O···H 2.14 Å
C[C@@H](O)[SiH3] with water, O: -5.6 | H···O 1.93 Å